Bond lengths and angles of O=C(O)CCC(=O)NCCF (computed, gas phase, atoms numbered as in the SMILES, hydrogens last):

bond: length (Å)
O1=C2: 1.205
C2-O3: 1.346
C2-C4: 1.502
C4-C5: 1.517
C5-C6: 1.516
C6=O7: 1.220
C6-N8: 1.359
N8-C9: 1.447
C9-C10: 1.508
C10-F11: 1.393

angle: value (degrees)
O1-C2-O3: 122.7
O1-C2-C4: 125.3
O3-C2-C4: 111.9
C2-C4-C5: 111.3
C4-C5-C6: 110.3
C5-C6-O7: 121.5
C5-C6-N8: 115.6
O7-C6-N8: 122.8
C6-N8-C9: 120.0
N8-C9-C10: 111.6
C9-C10-F11: 108.7